# Conformers (calculated, isolated molecules, atoms numbered as in the SMILES, hydrogens last, machine-learned potential, ±0.4 kJ/mol)

## c1cnc2ncc(CO[C@@H]3CC[C@@H]4N[C@H]4C3)cc2c1

| conformer | shape | energy above the lowest (kJ/mol) |
| --- | --- | --- |
| 1 | C6-C7-C8-O9 -50°; C7-C8-O9-C10 173°; C8-O9-C10-C11 -153°; O9 on C10 axial; N14 on C13 equatorial; N14 on C15 equatorial | 0.00 |
| 2 | C6-C7-C8-O9 -48°; C7-C8-O9-C10 -138°; C8-O9-C10-C11 -157°; O9 on C10 axial; N14 on C13 equatorial; N14 on C15 equatorial | 5.38 |
| 3 | C6-C7-C8-O9 54°; C7-C8-O9-C10 66°; C8-O9-C10-C11 -166° | 7.03 |
| 4 | C6-C7-C8-O9 54°; C7-C8-O9-C10 67°; C8-O9-C10-C11 -164° | 7.09 |
| 5 | C6-C7-C8-O9 173°; C7-C8-O9-C10 174°; C8-O9-C10-C11 -166° | 7.85 |

## c1cnc2ncc(CO[C@@H]3CC[C@H]4N[C@H]4C3)cc2c1

| conformer | shape | energy above the lowest (kJ/mol) |
| --- | --- | --- |
| 1 | C6-C7-C8-O9 60°; C7-C8-O9-C10 -172°; C8-O9-C10-C11 -157° | 0.00 |
| 2 | C6-C7-C8-O9 56°; C7-C8-O9-C10 65°; C8-O9-C10-C11 -165° | 0.21 |
| 3 | C6-C7-C8-O9 161°; C7-C8-O9-C10 -99°; C8-O9-C10-C11 -174° | 5.87 |
| 4 | C6-C7-C8-O9 51°; C7-C8-O9-C10 71°; C8-O9-C10-C11 -153° | 7.45 |
| 5 | C6-C7-C8-O9 -139°; C7-C8-O9-C10 72°; C8-O9-C10-C11 -154° | 8.25 |

## Clc1ccc(/C=C/C2CCC2)cc1

| conformer | shape | energy above the lowest (kJ/mol) |
| --- | --- | --- |
| 1 | C4-C5-C6-C7 -167°; C6-C7-C8-C9 129° | 0.00 |
| 2 | C4-C5-C6-C7 -171°; C6-C7-C8-C9 -118° | 1.82 |
| 3 | C4-C5-C6-C7 -171°; C6-C7-C8-C9 132° | 4.27 |
| 4 | C4-C5-C6-C7 162°; C6-C7-C8-C9 6° | 6.78 |